## Enthalpies of isomers (calculated, gas phase, 298.15 K)

### C11H15N (±0.5 kcal/mol)

isomer	ΔH relative to the lowest isomer listed (kcal/mol)
C=C(C)c1cccc(CCN)c1	0.0
C=C(C)Cc1cccc(CN)c1	1.7
C=Cc1cccc(CCCN)c1	2.4
C=CCNc1cccc(CC)c1	5.9
CCNc1cccc(C2CC2)c1	10.7
Cc1cccc(NCC2CC2)c1	11.0

### C12H16N2O2S (±0.7 kcal/mol)

isomer	ΔH relative to the lowest isomer listed (kcal/mol)
CC(=O)NC[C@H](S)C(=O)NCc1ccccc1	0.0
CC(=O)N[C@H]1CCc2ccc(CN)c(S)c2O1	13.1
c1cc(SC[C@H]2CO[C@@H]3OCC[C@@H]3C2)cnn1	65.1
O=[N+]([O-])c1ccc(CSC2CCNCC2)cc1	87.6

### C13H12F2N2O2 (±0.8 kcal/mol)

isomer	ΔH relative to the lowest isomer listed (kcal/mol)
N#C[C@H]1C[C@](C(=O)Oc2ccccc2)(C(F)F)CN1	0.0
COc1c(C(F)F)cc(Oc2ccccn2)nc1C	8.5
OCCc1ccc(/N=C/c2cc(C(F)F)co2)nc1	19.9

### C10H12BFN6O4S (±0.3 kcal/mol)

isomer	ΔH relative to the lowest isomer listed (kcal/mol)
C=C(F)/C(=N/O)n1c(N(N)B(O)O)cnc1Oc1csc(N)c1	0.0
C=C(F)/C(=N\O)n1c(N(N)B(O)O)cnc1Oc1csc(N)c1	2.6